Calculated geometry and vibrations (isolated molecules, Å, at the energy minimum):

COC[C@@H]1C(=O)N[C@@H]1C=O, C6H9NO3:

19
COC[C@@H]1C(=O)N[C@@H]1C=O C6H9NO3
H -0.428 -1.881 1.224
H 0.561 0.602 2.544
H -0.054 1.519 -1.592
H -1.316 1.275 -0.361
O -0.418 -0.444 -1.062
C -1.522 -0.719 -1.899
C 2.034 0.348 0.112
O -1.741 -0.468 1.833
H 0.819 2.099 0.652
H 2.451 -1.136 1.635
N 1.831 -0.487 1.181
C -0.634 -0.843 1.534
H -1.487 -1.777 -2.142
C -0.344 0.921 -0.722
O 2.931 0.471 -0.673
H -1.466 -0.136 -2.822
C 0.553 0.089 1.582
H -2.461 -0.493 -1.388
C 0.689 1.058 0.363

Vibrational wavenumbers, cm⁻¹: 42, 80, 93, 140, 149, 231, 242, 259, 331, 366, 409, 466, 517, 606, 746, 774, 823, 853, 973, 1007, 1022, 1052, 1095, 1130, 1160, 1170, 1186, 1196, 1235, 1259, 1298, 1338, 1356, 1379, 1409, 1418, 1481, 1502, 1507, 1520, 1773, 1867, 2967, 2998, 3008, 3043, 3070, 3076, 3116, 3148, 3628
Zero-point energy: 398 kJ/mol
Entropy at 298.15 K (vibrations below 60 cm^-1 counted as 60): 418.0 J/(mol K)
Rotational constants (GHz): 1.757, 1.254, 0.868

Sc1cc(Br)ccn1, C5H4BrNS:

12
Sc1cc(Br)ccn1 C5H4BrNS
Br -3.043 -1.134 0.399
H 2.177 2.000 -1.545
H -0.534 -1.855 1.832
C 0.429 0.788 -0.727
C 1.009 -0.637 0.951
C -0.288 -1.103 1.098
C -0.913 0.399 -0.671
S 0.891 2.007 -1.910
H 1.799 -1.027 1.579
N 1.379 0.290 0.062
C -1.255 -0.560 0.262
H -1.649 0.831 -1.331

Vibrational wavenumbers, cm⁻¹: 144, 160, 184, 256, 308, 340, 430, 436, 559, 688, 736, 786, 831, 879, 912, 985, 997, 1113, 1116, 1174, 1251, 1308, 1393, 1489, 1590, 1608, 2719, 3186, 3212, 3228
Zero-point energy: 203 kJ/mol
Entropy at 298.15 K (vibrations below 60 cm^-1 counted as 60): 367.8 J/(mol K)
Rotational constants (GHz): 2.744, 0.575, 0.475

COC(=O)c1cc(C(C)(C)C)sc1NO, C10H15NO3S:

30
COC(=O)c1cc(C(C)(C)C)sc1NO C10H15NO3S
C -0.051 -0.898 -0.190
C -0.793 -3.130 0.634
H 3.113 1.987 1.002
O -0.590 3.199 0.369
H -1.088 -2.699 1.590
H 4.752 0.100 0.624
H 0.550 -3.074 -1.768
H -2.509 -0.930 -1.403
H -1.434 -3.987 0.425
S 1.661 -1.111 0.083
H -0.569 -2.018 -2.631
H -0.367 4.834 1.630
C -0.395 0.411 -0.070
C -0.485 -2.734 -1.814
H -1.740 4.846 0.488
C -2.376 -1.657 -0.602
C 0.651 2.702 0.489
O 1.609 3.391 0.787
H -3.000 -2.523 -0.824
C 0.709 1.269 0.241
H 0.232 -3.491 0.727
N 3.159 1.100 0.509
O 4.003 0.202 1.216
H -1.401 0.782 -0.181
C -0.692 4.604 0.618
H -1.116 -3.595 -2.040
H -2.727 -1.214 0.330
H -0.078 5.159 -0.087
C -0.919 -2.096 -0.490
C 1.892 0.571 0.340

Vibrational wavenumbers, cm⁻¹: 26, 60, 77, 101, 105, 129, 155, 170, 192, 216, 240, 262, 273, 287, 307, 313, 325, 346, 357, 370, 408, 428, 434, 523, 562, 600, 629, 678, 715, 775, 793, 829, 850, 866, 920, 946, 956, 964, 1032, 1038, 1055, 1064, 1095, 1186, 1190, 1223, 1246, 1248, 1286, 1295, 1308, 1393, 1401, 1401, 1424, 1430, 1434, 1484, 1485, 1489, 1494, 1496, 1508, 1509, 1510, 1524, 1567, 1602, 1734, 3027, 3029, 3034, 3065, 3103, 3107, 3111, 3112, 3115, 3116, 3147, 3178, 3237, 3490, 3818
Zero-point energy: 640 kJ/mol
Entropy at 298.15 K (vibrations below 60 cm^-1 counted as 60): 536.9 J/(mol K)
Rotational constants (GHz): 0.730, 0.374, 0.263

C=C[C@@H](OC/C=C/CC#N)C1CCC1, C12H17NO:

31
C=C[C@@H](OC/C=C/CC#N)C1CCC1 C12H17NO
C -1.402 1.534 -1.668
H -1.873 -0.525 -2.218
H -3.785 -0.183 -0.648
H 3.979 0.400 2.850
C 3.361 2.038 1.729
H 2.508 0.859 -0.329
H -1.020 1.771 -2.657
C -1.143 -2.386 1.183
H -1.503 -3.364 1.467
C 3.063 0.765 2.382
H -3.494 1.688 -2.288
H -0.897 -1.694 1.980
H -0.298 -0.075 0.339
H -1.257 -2.730 -0.887
C -0.559 -0.674 -0.542
H 2.281 -1.227 1.899
C 1.759 -1.174 -0.752
H -0.769 2.008 -0.918
H 1.599 -2.093 -0.179
C 2.298 -0.098 0.138
C 2.510 -0.271 1.441
C -1.631 0.047 -1.321
H -3.179 2.696 -0.866
C -1.014 -2.030 -0.094
H -2.700 0.645 0.484
H 2.356 0.954 3.191
C -2.915 0.464 -0.570
C -2.900 1.780 -1.380
O 0.568 -0.774 -1.410
H 2.467 -1.388 -1.552
N 3.589 3.038 1.197

Vibrational wavenumbers, cm⁻¹: 15, 25, 46, 68, 76, 104, 121, 142, 166, 204, 231, 287, 296, 344, 356, 396, 416, 444, 480, 511, 640, 665, 699, 770, 786, 815, 876, 909, 925, 936, 945, 962, 963, 979, 993, 998, 1010, 1023, 1059, 1069, 1100, 1110, 1145, 1166, 1204, 1206, 1240, 1241, 1257, 1260, 1269, 1276, 1289, 1306, 1315, 1328, 1337, 1353, 1364, 1403, 1410, 1463, 1474, 1482, 1490, 1500, 1517, 1689, 1725, 2304, 2991, 3022, 3050, 3052, 3055, 3063, 3068, 3086, 3096, 3116, 3125, 3135, 3136, 3152, 3153, 3160, 3230
Zero-point energy: 698 kJ/mol
Entropy at 298.15 K (vibrations below 60 cm^-1 counted as 60): 521.4 J/(mol K)
Rotational constants (GHz): 0.873, 0.378, 0.315

O=C(C[C@@H](B(O)O)c1nnc(F)[nH]1)[C@@H]1C[C@@H]2CCCS[C@H]2N1, C12H18BFN4O3S:

40
O=C(C[C@@H](B(O)O)c1nnc(F)[nH]1)[C@@H]1C[C@@H]2CCCS[C@H]2N1 C12H18BFN4O3S
N 0.009 -2.977 3.541
H -2.513 2.961 -0.085
C 0.995 -2.254 0.130
H 2.292 1.485 -2.242
O -2.020 -2.584 -0.278
H 1.635 -0.796 -2.297
H -0.745 1.038 -0.132
O -2.007 -3.669 1.786
H 1.756 -2.943 0.495
H -3.531 3.321 -1.474
C 0.517 -2.242 2.586
O 2.480 -0.434 0.523
C -1.444 3.830 -1.755
H 0.088 3.395 -0.293
H -0.537 -0.513 -2.579
N 0.872 -2.939 4.632
H 0.533 -2.683 -0.755
H -1.556 -1.901 -0.782
C -0.072 -2.010 1.240
C 1.514 1.262 -1.516
C -0.041 3.354 -1.379
H 0.705 4.022 -1.812
H 2.335 -1.144 2.440
C 1.848 -2.185 4.258
H -0.364 -0.952 1.194
C -0.801 0.952 -1.225
N 1.706 -1.706 3.001
H 0.013 1.886 -2.934
H -1.541 3.854 -2.842
N -0.311 -0.378 -1.598
F 2.897 -1.877 4.979
C 0.181 1.930 -1.853
C 1.169 -0.244 -1.477
S -2.503 1.225 -1.729
H -1.594 4.850 -1.393
H 1.876 1.576 -0.537
H -1.508 -3.715 2.619
B -1.432 -2.810 0.927
C 1.646 -0.940 -0.205
C -2.550 2.955 -1.176

Vibrational wavenumbers, cm⁻¹: 18, 22, 48, 63, 70, 96, 98, 124, 135, 153, 186, 199, 246, 269, 287, 293, 307, 335, 337, 347, 370, 403, 419, 460, 476, 495, 544, 563, 581, 598, 638, 658, 679, 681, 714, 725, 747, 752, 776, 796, 820, 824, 840, 869, 888, 889, 940, 942, 967, 982, 1007, 1028, 1035, 1043, 1056, 1058, 1085, 1099, 1102, 1114, 1129, 1135, 1154, 1167, 1172, 1180, 1190, 1218, 1222, 1240, 1257, 1266, 1291, 1302, 1313, 1320, 1327, 1337, 1348, 1360, 1373, 1381, 1384, 1410, 1444, 1459, 1471, 1484, 1485, 1498, 1499, 1510, 1512, 1585, 1636, 1748, 2983, 2989, 3012, 3023, 3036, 3042, 3049, 3069, 3074, 3078, 3086, 3114, 3125, 3137, 3478, 3528, 3617, 3684
Zero-point energy: 845 kJ/mol
Entropy at 298.15 K (vibrations below 60 cm^-1 counted as 60): 604.8 J/(mol K)
Rotational constants (GHz): 0.423, 0.147, 0.129

O=C(C[C@@H](B(O)O)c1nnc(F)[nH]1)[C@@H]1C[C@H]2CCCS[C@@H]2N1, C12H18BFN4O3S:

40
O=C(C[C@@H](B(O)O)c1nnc(F)[nH]1)[C@@H]1C[C@H]2CCCS[C@@H]2N1 C12H18BFN4O3S
N -4.255 -1.555 -2.740
C 3.635 3.120 2.183
H 3.830 4.104 2.606
H 0.732 -1.092 1.513
H -3.136 0.718 -0.852
C 2.242 1.660 0.446
N -5.359 -0.719 -2.638
H -1.255 -1.108 -2.621
H 3.933 2.091 4.032
N 1.237 1.430 -0.587
C 3.162 2.152 3.262
S 2.431 3.402 0.854
H 2.304 -1.074 0.717
H 1.117 -0.587 -1.232
C 1.418 -0.475 0.934
C 2.863 0.752 2.723
F -5.704 1.264 -1.502
H 2.264 2.557 3.732
O -2.811 -3.789 -3.058
H -0.700 -4.719 -2.382
H -2.074 -1.581 0.265
H 0.437 2.030 -0.404
C -4.972 0.245 -1.875
C -1.907 -1.629 -1.905
H 4.564 2.765 1.732
O -0.691 -3.821 -2.043
C -0.712 -0.053 -0.328
H 0.903 1.290 2.042
C -1.303 -1.433 -0.492
C 1.806 0.820 1.638
B -1.844 -3.163 -2.366
H 2.540 0.103 3.538
H 3.211 1.294 0.085
C -3.275 -1.042 -2.037
N -3.692 0.123 -1.459
O -1.402 0.939 -0.161
H 3.777 0.313 2.309
H -3.583 -3.201 -3.183
H -0.524 -2.178 -0.344
C 0.792 0.046 -0.402

Vibrational wavenumbers, cm⁻¹: 11, 25, 29, 50, 62, 80, 99, 117, 131, 155, 192, 205, 213, 256, 294, 299, 308, 328, 335, 344, 350, 394, 419, 441, 459, 484, 528, 547, 568, 602, 626, 663, 676, 686, 689, 722, 746, 765, 773, 782, 801, 835, 852, 876, 887, 895, 917, 946, 965, 980, 985, 1033, 1040, 1047, 1056, 1061, 1068, 1090, 1110, 1123, 1127, 1146, 1158, 1167, 1175, 1178, 1202, 1216, 1233, 1249, 1258, 1264, 1278, 1303, 1323, 1324, 1330, 1341, 1345, 1372, 1382, 1384, 1398, 1410, 1444, 1467, 1470, 1484, 1487, 1495, 1496, 1501, 1510, 1574, 1637, 1743, 2980, 2991, 3012, 3024, 3034, 3035, 3039, 3055, 3062, 3073, 3084, 3104, 3110, 3129, 3460, 3466, 3491, 3849
Zero-point energy: 843 kJ/mol
Entropy at 298.15 K (vibrations below 60 cm^-1 counted as 60): 612.5 J/(mol K)
Rotational constants (GHz): 0.475, 0.114, 0.098